## Conformers, calculated (gas phase, atoms numbered as in the SMILES, hydrogens last, ±0.4 kJ/mol)

### OCN1CCN=N1

conformer,shape,energy above the lowest (kJ/mol)
1,H8-O1-C2-N3 -72°; O1-C2-N3-C4 -56°,0.0
2,H8-O1-C2-N3 -62°; O1-C2-N3-C4 -77°,8.4
3,H8-O1-C2-N3 -57°; O1-C2-N3-C4 -172°,14.6
4,H8-O1-C2-N3 -163°; O1-C2-N3-C4 77°,19.5

### CN(c1cnn[nH]1)[C@H]1CCC[C@H]2SCN[C@H]21

conformer,shape,energy above the lowest (kJ/mol)
1,C1-N2-C3-C4 -8°; C1-N2-C8-C9 87°; N2 on C8 equatorial; S13 on C12 equatorial; N15 on C16 axial; hydrogen bond N7-H···N15 1.97 Å,0.0
2,C1-N2-C3-C4 -1°; C1-N2-C8-C9 104°; N2 on C8 equatorial; S13 on C12 equatorial; N15 on C16 axial; hydrogen bond N7-H···N15 2.11 Å,11.2
3,C1-N2-C3-C4 48°; C1-N2-C8-C9 -178°; N2 on C8 equatorial; S13 on C12 equatorial; N15 on C16 axial,13.6
4,C1-N2-C3-C4 -66°; C1-N2-C8-C9 -174°; N2 on C8 equatorial; S13 on C12 equatorial; N15 on C16 axial,15.4
5,C1-N2-C3-C4 -106°; C1-N2-C8-C9 -167°; N2 on C8 equatorial; S13 on C12 equatorial; N15 on C16 axial,15.7

### CN(c1cnn[nH]1)[C@H]1CCC[C@@H]2SCN[C@H]12

conformer,shape,energy above the lowest (kJ/mol)
1,C1-N2-C3-C4 19°; C1-N2-C8-C9 -18°; N2 on C8 equatorial; S13 on C12 axial; N15 on C16 equatorial; hydrogen bond N7-H···N15 2.12 Å,0.0
2,C1-N2-C3-C4 180°; C1-N2-C8-C9 -78°; N2 on C8 equatorial; S13 on C12 axial; N15 on C16 equatorial,1.5
3,C1-N2-C3-C4 27°; C1-N2-C8-C9 146°; N2 on C8 equatorial; S13 on C12 axial; N15 on C16 equatorial,2.4
4,C1-N2-C3-C4 5°; C1-N2-C8-C9 6°; hydrogen bond N7-H···N15 1.96 Å,8.1
5,C1-N2-C3-C4 23°; C1-N2-C8-C9 159°,14.1

### CN(c1cnn[nH]1)[C@H]1CCC[C@@H]2SCN[C@@H]12

conformer,shape,energy above the lowest (kJ/mol)
1,C1-N2-C3-C4 0°; C1-N2-C8-C9 -1°; N2 on C8 axial; S13 on C12 equatorial; N15 on C16 equatorial; hydrogen bond N7-H···N15 2.14 Å,0.0
2,C1-N2-C3-C4 -60°; C1-N2-C8-C9 134°; N2 on C8 axial; S13 on C12 equatorial; N15 on C16 equatorial,15.0
3,C1-N2-C3-C4 178°; C1-N2-C8-C9 -14°; N2 on C8 axial; S13 on C12 equatorial; N15 on C16 equatorial,17.8
4,C1-N2-C3-C4 -12°; C1-N2-C8-C9 76°; hydrogen bond N7-H···N15 2.02 Å,23.2

### CC(C)(C)[C@H]1C[C@H](C(N)=O)OC1=O

conformer,shape,energy above the lowest (kJ/mol)
1,C1-C2-C5-C6 52°; C6-C7-C8-N9 -124°; C7-C8-N9-H27 -6°,0.0
2,C1-C2-C5-C6 65°; C6-C7-C8-N9 -113°; C7-C8-N9-H27 -178°,4.2

### C=C[C@H](Br)CCC(N)=O

conformer,shape,energy above the lowest (kJ/mol)
1,C1-C2-C3-Br4 -119°; C2-C3-C5-C6 -61°; C3-C5-C6-C7 -65°; C5-C6-C7-N8 166°; C6-C7-N8-H18 175°,0.0
2,C1-C2-C3-Br4 122°; C2-C3-C5-C6 -178°; C3-C5-C6-C7 66°; C5-C6-C7-N8 -171°; C6-C7-N8-H18 9°,0.0
3,C1-C2-C3-Br4 -115°; C2-C3-C5-C6 -177°; C3-C5-C6-C7 177°; C5-C6-C7-N8 180°; C6-C7-N8-H18 -11°,2.5
4,C1-C2-C3-Br4 -115°; C2-C3-C5-C6 -62°; C3-C5-C6-C7 81°; C5-C6-C7-N8 -152°; C6-C7-N8-H18 177°,3.0
5,C1-C2-C3-Br4 121°; C2-C3-C5-C6 -176°; C3-C5-C6-C7 175°; C5-C6-C7-N8 178°; C6-C7-N8-H18 -175°,4.2